Conformers, calculated (isolated molecules, atoms numbered as in the SMILES, hydrogens last, ±0.4 kJ/mol)

COc1nnc(Cl)c(NCN)c1Br

conformer: shape | energy above the lowest (kJ/mol)
1: C1-O2-C3-N4 0°; C6-C8-N9-C10 -147°; C8-N9-C10-N11 49°; N9-C10-N11-H20 -69° | 0.0
2: C1-O2-C3-N4 0°; C6-C8-N9-C10 39°; C8-N9-C10-N11 45°; N9-C10-N11-H20 52° | 1.7
3: C1-O2-C3-N4 0°; C6-C8-N9-C10 -42°; C8-N9-C10-N11 117°; N9-C10-N11-H20 -60° | 4.5
4: C1-O2-C3-N4 0°; C6-C8-N9-C10 39°; C8-N9-C10-N11 47°; N9-C10-N11-H20 138° | 8.9

CC(=O)CC[C@@H](O)c1ccc(C(F)(F)F)cc1

1: C1-C2-C4-C5 -173°; C2-C4-C5-C6 70°; C4-C5-C6-O7 61°; C5-C6-O7-H26 -178°; C5-C6-C8-C9 -84° | 0.0
2: C1-C2-C4-C5 -164°; C2-C4-C5-C6 -73°; C4-C5-C6-O7 81°; C5-C6-O7-H26 -35°; C5-C6-C8-C9 -102°; hydrogen bond O7-H···O3 1.81 Å | 1.2
3: C1-C2-C4-C5 96°; C2-C4-C5-C6 51°; C4-C5-C6-O7 48°; C5-C6-O7-H26 -77°; C5-C6-C8-C9 -105°; hydrogen bond O7-H···O3 2.07 Å | 1.9
4: C1-C2-C4-C5 173°; C2-C4-C5-C6 -62°; C4-C5-C6-O7 -170°; C5-C6-O7-H26 -173°; C5-C6-C8-C9 -75° | 2.4
5: C1-C2-C4-C5 161°; C2-C4-C5-C6 -87°; C4-C5-C6-O7 -66°; C5-C6-O7-H26 -177°; C5-C6-C8-C9 80° | 4.2

COc1ccnc(B(O)O)c1

1: C1-O2-C3-C4 -179°; N6-C7-B8-O9 180°; C7-B8-O9-H17 -180°; C7-B8-O10-H18 0°; hydrogen bond O10-H···N6 2.21 Å | 0.0
2: C1-O2-C3-C4 0°; N6-C7-B8-O9 180°; C7-B8-O9-H17 180°; C7-B8-O10-H18 0°; hydrogen bond O10-H···N6 2.21 Å | 1.9

19
COc1ccnc(B(O)O)c1 conformer 1, 0.0 kJ/mol
C -1.2697 -0.0717 2.7904
O -0.5920 1.0451 2.2356
C -0.0916 0.8965 0.9921
C 0.5915 1.9890 0.4592
C 1.1242 1.8829 -0.8131
N 1.0229 0.7889 -1.5751
C 0.3617 -0.2624 -1.0576
B 0.2895 -1.5091 -2.0139
O -0.3504 -2.6377 -1.6044
O 0.8728 -1.4324 -3.2336
C -0.2080 -0.2525 0.2161
H -2.1463 -0.3317 2.1969
H -0.6067 -0.9344 2.8597
H -1.5781 0.2328 3.7840
H 0.6979 2.8933 1.0393
H 1.6609 2.7184 -1.2433
H -0.3234 -3.3245 -2.2736
H 1.2672 -0.5545 -3.3191
H -0.7226 -1.1361 0.5604

19
COc1ccnc(B(O)O)c1 conformer 2, 1.9 kJ/mol
C -3.2363 0.7687 -0.6978
O -2.1753 -0.1593 -0.8523
C -0.9996 0.1520 -0.2701
C -0.7548 1.3112 0.4574
C 0.5167 1.4880 1.0012
N 1.5142 0.6224 0.8714
C 1.2684 -0.5054 0.1598
B 2.5013 -1.4766 0.0560
O 2.3864 -2.6461 -0.6276
O 3.6627 -1.1219 0.6576
C 0.0381 -0.7697 -0.4181
H -2.9831 1.7300 -1.1463
H -3.4828 0.9092 0.3551
H -4.0851 0.3376 -1.2163
H -1.5079 2.0673 0.6117
H 0.7282 2.3835 1.5721
H 3.2047 -3.1468 -0.6178
H 3.5271 -0.2650 1.0826
H -0.1229 -1.6793 -0.9788

C[Si](C)(C)[C@@H](O)CS

1: C1-Si2-C5-O6 56°; Si2-C5-O6-H19 172°; Si2-C5-C7-S8 -176°; C5-C7-S8-H22 -66° | 0.0
2: C1-Si2-C5-O6 59°; Si2-C5-O6-H19 -176°; Si2-C5-C7-S8 -176°; C5-C7-S8-H22 86° | 3.0
3: C1-Si2-C5-O6 -164°; Si2-C5-O6-H19 -164°; Si2-C5-C7-S8 -59°; C5-C7-S8-H22 -47° | 9.7
4: C1-Si2-C5-O6 175°; Si2-C5-O6-H19 -69°; Si2-C5-C7-S8 175°; C5-C7-S8-H22 55° | 9.9
5: C1-Si2-C5-O6 82°; Si2-C5-O6-H19 53°; Si2-C5-C7-S8 -63°; C5-C7-S8-H22 -74° | 10.0

OC[P@@H]O

1: H5-O1-C2-P3 -72°; O1-C2-P3-O4 -43°; C2-P3-O4-H9 32°; hydrogen bond O4-H···O1 2.25 Å | 0.0
2: H5-O1-C2-P3 165°; O1-C2-P3-O4 -45°; C2-P3-O4-H9 38°; hydrogen bond O4-H···O1 2.24 Å | 0.6
3: H5-O1-C2-P3 46°; O1-C2-P3-O4 -45°; C2-P3-O4-H9 -131°; hydrogen bond O1-H···O4 2.27 Å | 1.5
4: H5-O1-C2-P3 -63°; O1-C2-P3-O4 70°; C2-P3-O4-H9 -141° | 6.6
5: H5-O1-C2-P3 57°; O1-C2-P3-O4 84°; C2-P3-O4-H9 -124° | 8.6

9
OC[P@@H]O conformer 1, 0.0 kJ/mol
O -0.8359 0.8128 0.6706
C 0.3505 0.0327 0.8170
P 0.8349 -0.7908 -0.7609
O -0.6433 -1.3024 -1.2367
H -0.6108 1.5948 0.1610
H 0.1146 -0.7337 1.5531
H 1.1865 0.6242 1.1987
H 0.9284 0.4482 -1.4615
H -1.3249 -0.6857 -0.9413

9
OC[P@@H]O conformer 2, 0.6 kJ/mol
O 0.1859 1.1637 0.3925
C -0.7862 0.1420 0.1755
P 0.0999 -1.4343 -0.1564
O 1.2238 -0.8895 -1.2129
H -0.2423 2.0190 0.3302
H -1.4135 0.3774 -0.6872
H -1.4297 0.0035 1.0491
H 0.8292 -1.3678 1.0604
H 1.5330 -0.0141 -0.9511

9
OC[P@@H]O conformer 3, 1.5 kJ/mol
O 0.4175 -1.4985 0.2507
C -0.4488 -0.7119 -0.5430
P -0.0120 1.0715 -0.5614
O 0.2619 1.2226 1.0710
H 0.5317 -1.0352 1.0858
H -1.4872 -0.8056 -0.2093
H -0.3931 -1.0858 -1.5660
H 1.3309 0.8566 -0.9445
H -0.2008 1.9864 1.4166

9
OC[P@@H]O conformer 4, 6.6 kJ/mol
O 1.1242 -1.1822 0.5819
C 0.9062 0.1751 0.2389
P -0.3815 0.3122 -1.0668
O -1.6557 -0.1422 -0.1044
H 0.2995 -1.5186 0.9410
H 0.6204 0.7641 1.1145
H 1.8455 0.5671 -0.1500
H -0.5020 1.7217 -0.9513
H -2.2565 -0.6970 -0.6037

CCN1C[C@@H]2C[C@@H](O)[C@@H](F)[C@@H]2[C@H]1C(=O)O

1: C1-C2-N3-C4 -68°; C6-C7-O8-H27 70°; C11-C12-C13-O14 -87°; C12-C13-O15-H31 5°; hydrogen bond O15-H···N3 2.00 Å | 0.0
2: C1-C2-N3-C4 -176°; C6-C7-O8-H27 71°; C11-C12-C13-O14 -88°; C12-C13-O15-H31 9°; hydrogen bond O15-H···N3 2.02 Å | 3.1
3: C1-C2-N3-C4 176°; C6-C7-O8-H27 163°; C11-C12-C13-O14 92°; C12-C13-O15-H31 177° | 3.4
4: C1-C2-N3-C4 -67°; C6-C7-O8-H27 70°; C11-C12-C13-O14 111°; C12-C13-O15-H31 178° | 6.8
5: C1-C2-N3-C4 64°; C6-C7-O8-H27 71°; C11-C12-C13-O14 -90°; C12-C13-O15-H31 6°; hydrogen bond O15-H···N3 2.01 Å | 7.4